A relaxed molecule: calculated positions (Å); atoms in the order of the SMILES, hydrogens last

# COc1ccc([C@@H]2CC[C@H](N)CC2)cc1

C1: at (1.272, 5.558, 0.334)
O2: at (0.232, 4.718, 0.790)
C3: at (0.324, 3.399, 0.464)
C4: at (1.344, 2.842, -0.296)
C5: at (1.326, 1.472, -0.564)
C6: at (0.319, 0.642, -0.093)
C7: at (0.320, -0.836, -0.386)
C8: at (-0.916, -1.263, -1.184)
C9: at (-0.891, -2.756, -1.490)
C10: at (-0.763, -3.606, -0.229)
N11: at (-1.971, -3.446, 0.586)
C12: at (0.452, -3.163, 0.582)
C13: at (0.426, -1.671, 0.893)
C14: at (-0.698, 1.228, 0.673)
C15: at (-0.701, 2.583, 0.949)
H16: at (1.038, 6.552, 0.699)
H17: at (2.238, 5.244, 0.732)
H18: at (1.321, 5.574, -0.756)
H19: at (2.148, 3.448, -0.684)
H20: at (2.125, 1.047, -1.161)
H21: at (1.203, -1.050, -1.000)
H22: at (-0.968, -0.689, -2.112)
H23: at (-1.811, -1.026, -0.607)
H24: at (-0.042, -2.982, -2.142)
H25: at (-1.792, -3.046, -2.037)
H26: at (-0.610, -4.648, -0.533)
H27: at (-2.783, -3.762, 0.071)
H28: at (-1.909, -4.024, 1.414)
H29: at (1.352, -3.403, 0.008)
H30: at (0.506, -3.742, 1.507)
H31: at (1.327, -1.386, 1.442)
H32: at (-0.428, -1.449, 1.534)
H33: at (-1.501, 0.613, 1.060)
H34: at (-1.486, 3.033, 1.538)

C10 [C@H]: H26, N11, C12 anticlockwise seen from C9